# Isomers (computed, isolated molecules, 298.15 K)

## C15H27N5O3S (±4 kJ/mol)

| isomer | enthalpy above the lowest of these (kJ/mol) |
| --- | --- |
| COC(=O)[C@H]1CCC[C@H]1N[C@]1(N)C[C@H](NC(=O)NC2CNC2)CS1 | 0 |
| O=C(N[C@H]1NC[C@H]2CCCNC[C@H]([N+](=O)[O-])[C@@H]21)N[C@@H]1CCCCS1 | 186 |

## C15H27NO2S (±1.2 kJ/mol)

| isomer | enthalpy above the lowest of these (kJ/mol) |
| --- | --- |
| OCCN(C1CCCCC1)[C@H]1CC[C@@H]2CCO[C@H]2S1 | 0 |
| OCCN(C1CCCCC1)[C@H]1CC[C@@H]2CCO[C@@H]2S1 | 1 |
| OCCN(C1CCCCC1)[C@H]1CC[C@H]2CCO[C@H]2S1 | 10 |
| OCCN(C1CCCCC1)[C@H]1CC[C@H]2CCO[C@@H]2S1 | 20 |

## C7H8BrClN6O5 (±1.3 kJ/mol)

| isomer | enthalpy above the lowest of these (kJ/mol) |
| --- | --- |
| NC(=O)NC(=O)c1nc([N+](=O)[O-])[nH]c1N[C@H](Br)[C@@H](O)Cl | 0 |
| NC(=O)NC(=O)c1nc([N+](=O)[O-])[nH]c1N[C@H](Br)[C@H](O)Cl | 14 |